## Bond lengths and angles of O=C(O)ONC#CC1(S(=O)(=O)c2cn[nH]n2)NCCCN1, calculated (gas phase, atoms numbered as in the SMILES, hydrogens last)

bond	length (Å)
O1=C2	1.198
C2-O3	1.322
C2-O4	1.352
O4-N5	1.447
N5-C6	1.362
C6#C7	1.206
C7-C8	1.470
C8-S9	1.846
S9=O10	1.430
S9=O11	1.431
S9-C12	1.745
C12:C13	1.399
C13:N14	1.331
N14:N15	1.326
N15:N16	1.312
C8-N17	1.450
N17-C18	1.466
C18-C19	1.520
C19-C20	1.524
C20-N21	1.469
N21-C8	1.442
N16:C12	1.335

angle	value (degrees)
O1-C2-O3	124.4
O1-C2-O4	125.2
O3-C2-O4	110.3
C2-O4-N5	112.5
O4-N5-C6	107.7
N5-C6-C7	175.3
C6-C7-C8	169.8
C7-C8-S9	107.5
C7-C8-N17	114.7
C7-C8-N21	110.9
S9-C8-N17	103.6
S9-C8-N21	106.7
N17-C8-N21	112.7
C8-S9-O10	106.6